## Conformers of CC(C)(CCO)Cc1ccccc1, calculated (isolated molecules, atoms numbered as in the SMILES, hydrogens last, ±0.4 kJ/mol)

conformer	shape	ΔE (kJ/mol)
1	C1-C2-C4-C5 -55°; C2-C4-C5-O6 -173°; C4-C5-O6-H24 -58°; C1-C2-C7-C8 -177°; C2-C7-C8-C9 -88°	0.0
2	C1-C2-C4-C5 60°; C2-C4-C5-O6 -178°; C4-C5-O6-H24 -59°; C1-C2-C7-C8 -60°; C2-C7-C8-C9 90°	1.4
3	C1-C2-C4-C5 -180°; C2-C4-C5-O6 180°; C4-C5-O6-H24 59°; C1-C2-C7-C8 -56°; C2-C7-C8-C9 -87°	1.7
4	C1-C2-C4-C5 62°; C2-C4-C5-O6 -175°; C4-C5-O6-H24 -59°; C1-C2-C7-C8 65°; C2-C7-C8-C9 -87°	1.9
5	C1-C2-C4-C5 -55°; C2-C4-C5-O6 81°; C4-C5-O6-H24 178°; C1-C2-C7-C8 180°; C2-C7-C8-C9 88°	2.4